# Geometry and vibrations, computed (gas phase, Å, at the energy minimum)

## CC(=O)Nc1ccc2cnc(O)nc2c1, C10H9N3O2

24
CC(=O)Nc1ccc2cnc(O)nc2c1
O -2.27 3.78 -2.63
H 2.69 0.60 -1.42
C -1.31 2.95 -2.21
C -0.87 0.25 0.07
C 0.85 2.38 -2.41
H -3.07 3.54 -2.15
C 0.63 -2.49 2.04
C 0.67 1.36 -1.44
C -0.62 1.24 -0.90
H -0.62 -4.17 2.48
H 2.23 -1.12 0.29
C 1.45 -0.46 -0.05
H -0.84 -2.82 3.61
H -1.13 -1.52 1.78
N -1.63 2.06 -1.31
H 1.82 2.53 -2.86
O 1.80 -2.65 1.77
C 0.15 -0.58 0.49
H 0.63 -3.83 3.69
H -1.87 0.17 0.47
N -0.11 3.17 -2.80
C 1.70 0.50 -1.00
N -0.17 -1.53 1.46
C -0.10 -3.37 3.02

Vibrational wavenumbers, cm⁻¹: 25, 34, 62, 117, 135, 144, 246, 290, 299, 304, 375, 455, 470, 477, 507, 525, 547, 564, 613, 643, 654, 655, 736, 766, 807, 810, 833, 847, 875, 956, 968, 981, 1001, 1006, 1026, 1058, 1157, 1202, 1212, 1249, 1270, 1296, 1322, 1383, 1390, 1400, 1415, 1463, 1480, 1484, 1497, 1535, 1577, 1629, 1643, 1674, 1774, 3054, 3127, 3155, 3173, 3183, 3184, 3262, 3630, 3801
Zero-point energy: 4.986 eV
Entropy at 298.15 K (vibrations below 60 cm^-1 counted as 60): 467.4 J/(mol K)
Rotational constants (GHz): 1.972, 0.283, 0.248

## CC(=O)Nc1ccc2nc(C(=O)Nc3cccnn3)ccc2c1, C16H13N5O2

36
CC(=O)Nc1ccc2nc(C(=O)Nc3cccnn3)ccc2c1
C 2.56 2.39 3.19
C -3.46 -2.89 -3.72
O -2.43 -3.02 -4.35
N 1.95 1.67 2.17
H -4.62 -4.46 -4.55
N -3.53 -2.23 -2.52
H 3.67 4.34 6.16
N 2.11 3.46 5.19
C 3.92 2.69 3.23
O 3.71 1.22 0.77
C 1.14 -0.82 -1.83
C -0.23 -0.88 -1.45
H 4.58 2.37 2.44
C 2.52 1.15 1.06
C -2.50 -1.59 -1.82
C 3.40 3.77 5.28
C 2.03 -0.16 -1.02
H -2.24 0.18 1.09
H 1.46 -1.29 -2.75
C -0.60 -0.25 -0.24
H -0.90 -2.03 -3.16
N 0.29 0.39 0.56
C -4.77 -3.44 -4.22
H 5.38 3.69 4.44
H -5.09 -2.85 -5.08
H 0.95 1.52 2.27
C 1.54 0.43 0.17
C -1.96 -0.31 0.17
C 4.34 3.41 4.32
H -3.91 -1.00 -0.29
H 3.08 -0.08 -1.25
H -4.44 -2.19 -2.09
C -2.88 -0.96 -0.60
C -1.19 -1.55 -2.24
N 1.69 2.76 4.14
H -5.56 -3.42 -3.47

Vibrational wavenumbers, cm⁻¹: 12, 22, 35, 50, 51, 57, 78, 106, 117, 180, 182, 200, 244, 246, 301, 331, 357, 359, 386, 411, 412, 477, 488, 519, 534, 537, 551, 559, 619, 624, 641, 653, 659, 665, 743, 764, 768, 774, 804, 821, 831, 842, 863, 863, 909, 921, 954, 962, 970, 977, 984, 1007, 1018, 1029, 1035, 1058, 1065, 1109, 1130, 1148, 1168, 1188, 1189, 1206, 1234, 1264, 1272, 1299, 1323, 1341, 1382, 1406, 1410, 1419, 1436, 1478, 1479, 1498, 1515, 1527, 1560, 1581, 1610, 1616, 1627, 1640, 1675, 1746, 1764, 3058, 3139, 3155, 3169, 3188, 3196, 3210, 3212, 3227, 3244, 3252, 3545, 3644
Zero-point energy: 7.446 eV
Entropy at 298.15 K (vibrations below 60 cm^-1 counted as 60): 602.5 J/(mol K)
Rotational constants (GHz): 0.988, 0.087, 0.080